# Vibrations (computed, isolated molecules, harmonic)

## C[P@](C[Si](C)(C)C)c1cncc(OC(=O)c2ncncn2)n1, C13H18N5O2PSi

Harmonic vibrations (cm^-1): 3, 11, 24, 31, 44, 51, 64, 95, 123, 128, 141, 156, 162, 171, 181, 189, 197, 213, 218, 221, 236, 250, 268, 305, 310, 328, 346, 381, 415, 469, 484, 500, 590, 600, 615, 651, 667, 681, 682, 695, 704, 708, 711, 718, 748, 769, 773, 779, 802, 856, 863, 866, 873, 875, 899, 913, 925, 942, 969, 979, 1007, 1032, 1044, 1062, 1123, 1148, 1155, 1166, 1181, 1188, 1219, 1274, 1282, 1288, 1288, 1295, 1315, 1348, 1404, 1422, 1424, 1449, 1458, 1461, 1463, 1467, 1469, 1471, 1472, 1475, 1480, 1570, 1594, 1601, 1611, 1828, 3012, 3023, 3024, 3024, 3029, 3073, 3103, 3107, 3108, 3110, 3110, 3116, 3124, 3126, 3188, 3198, 3198, 3201
Zero-point energy: 8.243 eV
Entropy at 298.15 K (vibrations below 60 cm^-1 counted as 60): 688.6 J/(mol K)
Rotational constants (GHz): 0.376, 0.138, 0.119

## CCCC(=O)NCCl, C5H10ClNO

Harmonic vibrations (cm^-1): 18, 61, 73, 122, 194, 264, 308, 341, 397, 459, 521, 622, 687, 718, 792, 862, 896, 905, 1031, 1064, 1085, 1113, 1156, 1211, 1268, 1275, 1299, 1342, 1378, 1390, 1424, 1478, 1484, 1496, 1510, 1514, 1538, 1770, 3032, 3043, 3056, 3091, 3098, 3116, 3120, 3127, 3204, 3646
Zero-point energy: 4.129 eV
Entropy at 298.15 K (vibrations below 60 cm^-1 counted as 60): 406.4 J/(mol K)
Rotational constants (GHz): 2.687, 0.945, 0.810

## Fc1nonc1NCN[C@H]1CCSC1, C7H11FN4OS

Harmonic vibrations (cm^-1): 22, 37, 38, 97, 124, 127, 184, 226, 264, 290, 344, 382, 419, 457, 462, 516, 539, 579, 625, 682, 701, 728, 768, 784, 813, 841, 879, 902, 908, 954, 993, 1007, 1012, 1045, 1065, 1077, 1091, 1169, 1195, 1218, 1238, 1244, 1274, 1304, 1315, 1328, 1380, 1388, 1402, 1445, 1486, 1493, 1498, 1510, 1527, 1532, 1633, 1667, 2977, 3046, 3052, 3057, 3071, 3099, 3114, 3120, 3132, 3534, 3638
Zero-point energy: 5.335 eV
Entropy at 298.15 K (vibrations below 60 cm^-1 counted as 60): 480.6 J/(mol K)
Rotational constants (GHz): 1.233, 0.275, 0.268

## OCc1cccc2ccc(F)cc12, C11H9FO

Harmonic vibrations (cm^-1): 85, 102, 135, 185, 228, 276, 302, 344, 395, 417, 444, 490, 520, 524, 546, 606, 677, 716, 735, 766, 792, 844, 879, 891, 926, 942, 971, 978, 990, 1048, 1068, 1097, 1149, 1183, 1200, 1214, 1237, 1277, 1287, 1346, 1380, 1405, 1415, 1427, 1482, 1499, 1521, 1556, 1633, 1650, 1680, 3031, 3092, 3173, 3180, 3185, 3204, 3217, 3226, 3838
Zero-point energy: 4.687 eV
Entropy at 298.15 K (vibrations below 60 cm^-1 counted as 60): 416.3 J/(mol K)
Rotational constants (GHz): 1.124, 0.736, 0.458

## CC(=O)c1cccc(C(=O)NC[N+](=O)[O-])c1, C10H10N2O4

Harmonic vibrations (cm^-1): 28, 37, 45, 53, 75, 103, 139, 169, 182, 226, 298, 320, 341, 350, 415, 438, 459, 497, 526, 551, 573, 596, 609, 674, 698, 714, 766, 773, 830, 860, 897, 944, 959, 983, 1013, 1016, 1048, 1060, 1102, 1104, 1128, 1188, 1210, 1265, 1298, 1318, 1328, 1348, 1363, 1395, 1409, 1465, 1467, 1478, 1488, 1513, 1551, 1634, 1635, 1650, 1747, 1760, 3047, 3118, 3125, 3168, 3195, 3198, 3201, 3208, 3217, 3643
Zero-point energy: 5.345 eV
Entropy at 298.15 K (vibrations below 60 cm^-1 counted as 60): 517.5 J/(mol K)
Rotational constants (GHz): 1.133, 0.247, 0.218

## N=C(Cc1ccccc1)OCCO, C10H13NO2

Harmonic vibrations (cm^-1): 21, 31, 64, 68, 92, 183, 233, 266, 328, 334, 384, 410, 487, 495, 560, 599, 629, 659, 682, 712, 769, 807, 856, 858, 866, 916, 940, 949, 966, 990, 1009, 1020, 1050, 1055, 1100, 1102, 1135, 1149, 1174, 1200, 1205, 1233, 1261, 1316, 1320, 1334, 1364, 1382, 1407, 1439, 1472, 1488, 1489, 1506, 1507, 1536, 1634, 1657, 1704, 2998, 3058, 3066, 3083, 3103, 3136, 3174, 3175, 3190, 3200, 3211, 3517, 3614
Zero-point energy: 5.947 eV
Entropy at 298.15 K (vibrations below 60 cm^-1 counted as 60): 462.6 J/(mol K)
Rotational constants (GHz): 1.996, 0.359, 0.339